Isomers of C10H7FO3, computed (isolated molecules, 298.15 K, ±3 kJ/mol)

{"isomer": "CC(=O)C(=O)C(=O)c1ccc(F)cc1", "enthalpy_above_the_lowest_of_these_kj_per_mol": 122.8}
{"isomer": "CC(=O)Oc1ccc2cc(F)oc2c1", "enthalpy_above_the_lowest_of_these_kj_per_mol": 78.8}
{"isomer": "COC(=O)c1cc2ccc(F)cc2o1", "enthalpy_above_the_lowest_of_these_kj_per_mol": 74.9}
{"isomer": "COC(=O)c1ccc2cc(F)oc2c1", "enthalpy_above_the_lowest_of_these_kj_per_mol": 71.2}
{"isomer": "CC(=O)Oc1cc2ccc(F)cc2o1", "enthalpy_above_the_lowest_of_these_kj_per_mol": 70.5}
{"isomer": "O=C1C[C@H](c2ccc(F)cc2)C(=O)O1", "enthalpy_above_the_lowest_of_these_kj_per_mol": 0.0}